Conformers (calculated, gas phase, atoms numbered as in the SMILES, hydrogens last, machine-learned potential, ±0.4 kJ/mol):

**S[C@H](Br)CCOc1ccccc1**

| conformer | shape | energy above the lowest (kJ/mol) |
| --- | --- | --- |
| 1 | H13-S1-C2-Br3 71°; S1-C2-C4-C5 -171°; C2-C4-C5-O6 58°; C4-C5-O6-C7 -180°; C5-O6-C7-C8 0° | 0.0 |
| 2 | H13-S1-C2-Br3 66°; S1-C2-C4-C5 -63°; C2-C4-C5-O6 -61°; C4-C5-O6-C7 -180°; C5-O6-C7-C8 0° | 1.1 |
| 3 | H13-S1-C2-Br3 -164°; S1-C2-C4-C5 -59°; C2-C4-C5-O6 -54°; C4-C5-O6-C7 180°; C5-O6-C7-C8 -179° | 4.8 |
| 4 | H13-S1-C2-Br3 -179°; S1-C2-C4-C5 -176°; C2-C4-C5-O6 61°; C4-C5-O6-C7 179°; C5-O6-C7-C8 -179° | 4.9 |
| 5 | H13-S1-C2-Br3 -60°; S1-C2-C4-C5 -175°; C2-C4-C5-O6 173°; C4-C5-O6-C7 178°; C5-O6-C7-C8 2° | 6.4 |

**SCC[C@H](Br)c1ccc(Cl)cc1**

| conformer | shape | energy above the lowest (kJ/mol) |
| --- | --- | --- |
| 1 | H13-S1-C2-C3 81°; S1-C2-C3-C4 -56°; C2-C3-C4-Br5 -56°; C3-C4-C6-C7 -119° | 0.0 |
| 2 | H13-S1-C2-C3 62°; S1-C2-C3-C4 60°; C2-C3-C4-Br5 -179°; C3-C4-C6-C7 -117° | 0.3 |
| 3 | H13-S1-C2-C3 -82°; S1-C2-C3-C4 61°; C2-C3-C4-Br5 179°; C3-C4-C6-C7 51° | 2.3 |
| 4 | H13-S1-C2-C3 -175°; S1-C2-C3-C4 64°; C2-C3-C4-Br5 -180°; C3-C4-C6-C7 -116° | 4.1 |
| 5 | H13-S1-C2-C3 -61°; S1-C2-C3-C4 -179°; C2-C3-C4-Br5 -176°; C3-C4-C6-C7 -128° | 4.5 |

**[SiH3]CC[C@H](Br)C1CC1**

| conformer | shape | energy above the lowest (kJ/mol) |
| --- | --- | --- |
| 1 | Si1-C2-C3-C4 -178°; C2-C3-C4-Br5 -65°; C3-C4-C6-C7 -157° | 0.0 |
| 2 | Si1-C2-C3-C4 -60°; C2-C3-C4-Br5 -60°; C3-C4-C6-C7 -158° | 1.4 |
| 3 | Si1-C2-C3-C4 -177°; C2-C3-C4-Br5 67°; C3-C4-C6-C7 -152° | 1.8 |
| 4 | Si1-C2-C3-C4 -180°; C2-C3-C4-Br5 -65°; C3-C4-C6-C7 81° | 5.7 |
| 5 | Si1-C2-C3-C4 -179°; C2-C3-C4-Br5 68°; C3-C4-C6-C7 91° | 6.8 |

**[SiH3]CC[C@H](Br)c1ccco1**

| conformer | shape | energy above the lowest (kJ/mol) |
| --- | --- | --- |
| 1 | Si1-C2-C3-C4 -179°; C2-C3-C4-Br5 -176°; C3-C4-C6-C7 -134° | 0.0 |
| 2 | Si1-C2-C3-C4 179°; C2-C3-C4-Br5 -65°; C3-C4-C6-C7 -135° | 2.5 |
| 3 | Si1-C2-C3-C4 64°; C2-C3-C4-Br5 -179°; C3-C4-C6-C7 -131° | 2.5 |
| 4 | Si1-C2-C3-C4 180°; C2-C3-C4-Br5 -171°; C3-C4-C6-C7 25° | 2.5 |
| 5 | Si1-C2-C3-C4 -60°; C2-C3-C4-Br5 -60°; C3-C4-C6-C7 -132° | 4.3 |